Computed conformers (isolated molecules, atoms numbered as in the SMILES, hydrogens last, from a machine-learned potential, ±0.1 kcal/mol)

CC#CCOCOCCF:

conformer	shape	relative energy (kcal/mol)
1	C3-C4-O5-C6 -65°; C4-O5-C6-O7 -64°; O5-C6-O7-C8 -66°; C6-O7-C8-C9 168°; O7-C8-C9-F10 -72°	0.00
2	C3-C4-O5-C6 -179°; C4-O5-C6-O7 -67°; O5-C6-O7-C8 -67°; C6-O7-C8-C9 -179°; O7-C8-C9-F10 179°	1.86
3	C3-C4-O5-C6 -79°; C4-O5-C6-O7 81°; O5-C6-O7-C8 70°; C6-O7-C8-C9 -98°; O7-C8-C9-F10 -70°	2.02
4	C3-C4-O5-C6 66°; C4-O5-C6-O7 68°; O5-C6-O7-C8 87°; C6-O7-C8-C9 -61°; O7-C8-C9-F10 82°	2.57
5	C3-C4-O5-C6 -179°; C4-O5-C6-O7 66°; O5-C6-O7-C8 57°; C6-O7-C8-C9 64°; O7-C8-C9-F10 60°	2.64

NC[C@H](/C=C/c1cccnn1)Nc1cccc(OC(F)(F)F)n1:

conformer	shape	relative energy (kcal/mol)
1	H24-N1-C2-C3 171°; N1-C2-C3-C4 70°; C2-C3-C4-C5 -103°; C4-C5-C6-C7 19°; C2-C3-N12-C13 -173°	0.00
2	H24-N1-C2-C3 169°; N1-C2-C3-C4 69°; C2-C3-C4-C5 -112°; C4-C5-C6-C7 176°; C2-C3-N12-C13 -171°	0.31
3	H24-N1-C2-C3 -179°; N1-C2-C3-C4 -170°; C2-C3-C4-C5 -125°; C4-C5-C6-C7 177°; C2-C3-N12-C13 -160°	2.29
4	H24-N1-C2-C3 -75°; N1-C2-C3-C4 66°; C2-C3-C4-C5 -128°; C4-C5-C6-C7 170°; C2-C3-N12-C13 -90°	2.76
5	H24-N1-C2-C3 -72°; N1-C2-C3-C4 67°; C2-C3-C4-C5 24°; C4-C5-C6-C7 178°; C2-C3-N12-C13 -169°	4.00